## Bond strengths of C#Cc1cc(CN)ccc1OC(C)=O, calculated (gas phase, 298.15 K, from a machine-learned potential, ±0.03 eV)

bond,radicals formed,bond dissociation enthalpy (eV)
C-C,[C]#C + CC(=O)Oc1[c]cc(CN)cc1,6.108
C-C,C#Cc1c[c]ccc1OC(C)=O + [CH2]N,4.172
C-N,C#Cc1cc([CH2])ccc1OC(C)=O + [NH2],3.194
C-O,C#Cc1[c]ccc(CN)c1 + CC([O])=O,4.394
C-O,C#Cc1cc(CN)ccc1[O] + C[C]=O,3.250
C-C,C#Cc1cc(CN)ccc1O[C]=O + [CH3],4.072
C-H,[C]#Cc1cc(CN)ccc1OC(C)=O + [H],5.630
C-H,C#Cc1[c]c(CN)ccc1OC(C)=O + [H],4.943
C-H,C#Cc1cc([CH]N)ccc1OC(C)=O + [H],3.497
N-H,C#Cc1cc(C[NH])ccc1OC(C)=O + [H],4.342
C-H,C#Cc1cc(CN)[c]cc1OC(C)=O + [H],4.907
C-H,C#Cc1cc(CN)c[c]c1OC(C)=O + [H],4.968
C-H,C#Cc1cc(CN)ccc1OC([CH2])=O + [H],4.284